Computed enthalpies of isomers (isolated molecules, 298.15 K):

C11H17O2P (±0.6 kcal/mol):

| isomer | enthalpy above the lowest of these (kcal/mol) |
| --- | --- |
| Cc1ccc(C(O)(O)CP(C)C)cc1 | 0.0 |
| COc1ccc([C@@H](O)CP(C)C)cc1 | 20.8 |

C7H15NO2S (±0.2 kcal/mol):

| isomer | enthalpy above the lowest of these (kcal/mol) |
| --- | --- |
| CS(=O)(=O)[C@@H]1CCC[C@H]1CN | 0.0 |
| CS(=O)(=O)[C@@H]1CCC[C@@H]1CN | 2.2 |

C6H8BN3O3 (±0.2 kcal/mol):

| isomer | enthalpy above the lowest of these (kcal/mol) |
| --- | --- |
| C/C(=N\O)c1cncnc1B(O)O | 0.0 |
| C/C(=N/O)c1cncnc1B(O)O | 2.3 |

C12H19NO (±0.2 kcal/mol):

| isomer | enthalpy above the lowest of these (kcal/mol) |
| --- | --- |
| CN(C)[C@H]1CC[C@H](c2ccco2)CC1 | 0.0 |
| CN(C)[C@H]1CC[C@@H](c2ccco2)CC1 | 0.5 |